Bond dissociation enthalpies of CC(C)(C)C1CC(=O)N(CO)C1 (calculated, isolated molecules, 298.15 K, ±2 kJ/mol)

bond: radicals formed | bond dissociation enthalpy (kJ/mol)
- O-H: CC(C)(C)C1CC(=O)N(C[O])C1 + hydrogen atom, [H] | 447
- C-H: [CH2]C(C)(C)C1CC(=O)N(CO)C1 + hydrogen atom, [H] | 428
- C-N: CC(C)(C)C1C[N]C(=O)C1 + [CH2]O | 403
- C-H: CC(C)(C)[C]1CC(=O)N(CO)C1 + hydrogen atom, [H] | 402
- C-H: CC(C)(C)C1[CH]C(=O)N(CO)C1 + hydrogen atom, [H] | 395
- C-H: CC(C)(C)C1[CH]N(CO)C(=O)C1 + hydrogen atom, [H] | 388
- C-O: [CH2]N1CC(C(C)(C)C)CC1=O + hydroxyl radical, [OH] | 382
- C-H: CC(C)(C)C1CC(=O)N([CH]O)C1 + hydrogen atom, [H] | 381
- C-C: methyl radical, [CH3] + C[C](C)C1CC(=O)N(CO)C1 | 363
- C-C: tert-butyl radical, C[C](C)C + O=C1C[CH]CN1CO | 353